# Conformers of C=CCO/C=C/P(C)C, calculated (isolated molecules, atoms numbered as in the SMILES, hydrogens last, from a machine-learned potential, ±0.1 kcal/mol)

conformer: shape | energy above the lowest (kcal/mol)
1: C1-C2-C3-O4 0°; C2-C3-O4-C5 -179°; C3-O4-C5-C6 0°; C5-C6-P7-C8 -130° | 0.00
2: C1-C2-C3-O4 126°; C2-C3-O4-C5 178°; C3-O4-C5-C6 1°; C5-C6-P7-C8 -131° | 0.07
3: C1-C2-C3-O4 2°; C2-C3-O4-C5 82°; C3-O4-C5-C6 -5°; C5-C6-P7-C8 131° | 0.50
4: C1-C2-C3-O4 124°; C2-C3-O4-C5 79°; C3-O4-C5-C6 0°; C5-C6-P7-C8 129° | 1.00